# Geometry, calculated (gas phase, Å, at the energy minimum)

## C[P@](CO)c1cnc(S(N)(=O)=O)nc1C(=O)[C@H]1CO1, C9H12N3O5PS

31
C9H12N3O5PS
N -1.3896 0.2605 0.4602
H 2.0482 0.7359 -2.1146
C -0.2615 -0.1329 -0.1336
H 2.4752 -2.5965 1.0263
C 0.9771 -0.1524 0.5212
H -2.1207 0.9585 4.5577
N -2.4786 1.6795 3.9478
O 2.0364 -3.0964 -0.9508
H 1.1132 -2.8170 -0.9749
H -2.3639 1.8477 -3.1567
N -0.2041 0.5992 2.4923
H 3.5489 -0.1632 -2.3151
C -0.8753 0.3543 -2.5863
H 1.8289 0.2775 2.4490
C -1.2899 0.6013 1.7365
H -2.2709 1.5345 -1.3359
C 2.5347 -0.2208 -1.9227
C 0.9191 0.2394 1.8617
H -1.9005 2.5072 3.9359
H 3.7993 -2.6031 -0.1307
O -0.4105 1.6861 -2.3538
O -3.6349 -0.0352 2.6269
O -0.3299 -1.8017 -1.7983
P 2.6719 -0.4869 -0.1155
C -1.8153 1.4528 -2.3121
O -3.2732 2.2501 1.6960
S -2.8428 1.1342 2.4665
H 2.0118 -1.0250 -2.4345
C 2.7481 -2.3426 -0.0045
C -0.4804 -0.6267 -1.5404
H -0.7709 -0.0184 -3.5976

Rotational constants (GHz): 0.523, 0.216, 0.180

## C[P@](CO)c1ncsc1C(=O)[C@@H]1CC[C@H](F)C1, C11H15FNO2PS

32
C11H15FNO2PS
H 2.6925 -2.7029 0.9930
H -3.5793 -0.2336 -0.5918
C -0.5991 -0.1529 -1.9164
H 0.3210 -0.6402 -1.5993
C 0.3147 1.6697 0.5485
H 3.5104 -0.2238 2.0177
H 0.8477 -2.2883 3.3053
H -0.1567 -0.8349 3.3680
C -2.8610 -0.3270 -2.6332
H 3.0927 3.1987 1.9551
C -1.5439 -1.0763 -2.6795
P 0.9317 -1.0885 1.2176
H -1.6544 -2.0207 -2.1415
H 1.6119 -0.7066 3.5459
O -1.5909 2.6525 -0.3394
C 2.6963 -1.6122 0.9734
N 2.2902 1.2799 1.6921
H -3.2848 1.3366 -1.3372
H -1.2337 -1.2897 -3.7000
H -1.3597 -0.4644 0.0607
C 0.8035 -1.2316 3.0429
C -1.4669 0.2924 -0.7177
O 3.6315 -1.1808 1.9320
C -2.9115 0.3188 -1.2508
C 1.1607 0.7334 1.1080
H 2.9758 -1.3084 -0.0425
S 0.9478 3.2569 0.7837
F -2.8171 0.6818 -3.6009
H -3.7314 -0.9373 -2.8649
C 2.2934 2.5804 1.5756
C -0.9882 1.6102 -0.1687
H -0.3431 0.7085 -2.5355

Rotational constants (GHz): 0.573, 0.258, 0.201

## C[P@](CO)c1ncsc1C(=O)[C@@H]1CC[C@@H](F)C1, C11H15FNO2PS

32
C11H15FNO2PS
H 1.3320 -3.2926 3.3034
H -3.6415 0.7163 -3.2025
O -1.8126 -2.2499 -0.7401
P 1.6582 0.7536 0.6253
C -0.9927 -1.3778 -0.5150
H -1.0696 -0.0442 -3.4867
C 2.1522 1.4223 2.2855
H -2.2069 -1.1469 -2.6994
H 0.0819 0.2141 -1.4290
H 3.1420 -0.4122 -0.8948
S -0.2685 -3.0768 1.4691
H -3.6959 0.2328 -0.7840
C -2.7739 0.9145 -2.5766
H -1.1741 1.9549 -0.5802
H -3.6150 2.0001 -0.8924
C 0.9945 -0.8771 1.1630
O 3.1326 0.7115 3.0018
H 2.8189 -0.2037 3.0456
C -1.7188 -0.1763 -2.6244
C -3.0808 1.0763 -1.1038
H 3.8853 1.0549 -0.2494
F -2.2109 2.1100 -3.0409
H 1.2265 1.5427 2.8604
C 3.2893 0.1796 0.0073
H 3.8199 -0.4067 0.7536
H -1.7291 0.7795 0.6031
H 2.5474 2.4219 2.1000
N 1.5925 -1.5033 2.2425
C -0.9550 -0.0820 -1.2887
C 1.0186 -2.6490 2.4955
C -0.0496 -1.5943 0.6134
C -1.6966 1.0079 -0.4616

Rotational constants (GHz): 0.557, 0.264, 0.200

## C[P@](CO)c1nn[nH]n1, C3H7N4OP

16
C3H7N4OP
H 2.1083 -1.9247 -0.5423
C -0.9527 -0.0123 0.3877
C 1.1210 -1.4891 -0.6980
N -1.8186 0.5580 1.2232
H 2.6634 0.4254 1.2720
H 0.4355 -2.3112 -0.9247
H -3.6001 1.4247 0.6940
H 0.3339 -0.2830 -1.9664
N -2.7678 0.9482 0.3897
C 1.6531 0.7207 0.9910
O 1.2302 -0.5844 -1.7729
H 1.6788 1.2218 0.0260
H 1.2685 1.3939 1.7549
N -2.5581 0.6544 -0.8746
N -1.4012 0.0437 -0.8987
P 0.6059 -0.7862 0.9391

Rotational constants (GHz): 2.486, 1.087, 0.876

## C[P@](COC(=O)c1ccccc1)CB(O)O, C10H14BO4P

30
C10H14BO4P
H -1.4173 0.5567 -2.5496
O -2.9555 -0.5139 2.7910
C 2.1573 2.3659 0.1476
H -0.8428 -1.0552 -3.0292
H -3.6802 -0.8007 3.3516
H -4.6635 -1.1132 0.1995
C 3.3693 2.4968 0.8111
C 1.7879 1.1334 -0.3893
H 3.6545 3.4514 1.2293
H 4.5018 -0.6848 0.5061
H 5.1578 1.5005 1.4560
C 4.2141 1.3982 0.9390
H -1.2211 -3.3494 -1.3373
H -1.2281 -0.0859 0.8104
H -1.9301 -3.1414 0.2627
C 0.4778 1.0473 -1.0858
H -0.3875 -2.3529 -0.1218
B -3.2848 -0.5890 1.4734
H 2.3394 -0.9195 -0.6774
C 3.8457 0.1677 0.4046
P -2.3071 -1.1870 -1.1072
O 0.2302 -0.1962 -1.5395
C -1.0388 -0.3960 -2.1851
O -4.5280 -1.0553 1.1486
C -1.3595 -2.6424 -0.5203
C 2.6329 0.0315 -0.2597
H 1.4834 3.2029 0.0367
C -2.2343 -0.1311 0.3897
O -0.2765 1.9780 -1.2275
H -2.4968 0.8834 0.0724

Rotational constants (GHz): 0.788, 0.239, 0.220